Geometry, calculated (isolated molecules, Å, at the energy minimum):

C/C=C\C(=O)OCC(C)=O, C7H10O3:

20
C7H10O3
H -3.643 -1.251 1.163
C -2.730 -1.234 0.577
H 3.450 0.393 -1.064
O -0.128 -0.610 -0.775
C -2.026 -0.096 0.624
O 1.837 0.430 1.432
H -2.382 0.730 1.221
H -1.519 -2.397 -0.766
H -3.260 -2.744 -0.818
C 3.409 1.104 -0.237
H 0.995 1.445 -1.421
C 0.936 1.713 -0.365
C 2.049 1.011 0.397
H -2.303 -3.311 0.534
H 4.173 0.851 0.490
H 1.065 2.789 -0.263
C -0.752 0.148 -0.075
C -2.420 -2.486 -0.172
H 3.588 2.098 -0.647
O -0.339 1.417 0.166

Rotational constants (GHz): 3.151, 0.673, 0.640

C/C=C\C(=O)OCC(C)C, C8H14O2:

24
C8H14O2
H -1.532 1.435 2.672
H -2.020 0.847 1.081
H 0.901 -1.247 -3.145
C 0.839 2.630 1.906
H 1.882 2.617 1.593
H 0.805 2.470 2.986
H 0.999 -2.905 -3.761
C 0.275 -1.072 -0.473
O 1.110 -0.422 -1.056
H 0.438 3.623 1.706
H -1.872 2.581 1.375
C -0.523 -2.192 -1.012
O -0.057 -0.863 0.816
H -0.332 -1.883 -4.256
C 0.642 0.207 1.472
C -1.437 1.607 1.598
H -1.146 -3.469 -2.503
C 0.027 1.564 1.181
H 0.563 -0.025 2.534
H -1.178 -2.668 -0.296
C 0.322 -2.121 -3.416
H 1.687 0.185 1.168
C -0.493 -2.633 -2.276
H 0.102 1.735 0.105

Rotational constants (GHz): 3.097, 0.592, 0.563

C/C=C/C(=O)OCCCO, C7H12O3:

22
C7H12O3
H -1.522 -0.439 -3.330
O 0.688 -1.174 0.114
C 0.851 0.887 1.305
H -2.888 -1.083 0.676
H 2.353 2.740 2.455
H -3.062 -1.457 -1.729
H -1.479 -1.999 0.107
O -1.177 -0.024 0.651
O -0.485 -1.889 -2.385
H -0.489 0.152 -2.036
H -2.875 0.266 -1.396
H 2.715 0.075 0.906
H 0.244 1.669 1.738
H 3.671 2.424 1.316
H 3.600 1.540 2.826
C -1.170 -0.656 -2.323
C -2.000 -1.047 0.051
C 0.148 -0.217 0.626
C 2.988 1.965 2.030
H 0.066 -1.937 -1.595
C -2.361 -0.698 -1.377
C 2.184 0.900 1.369

Rotational constants (GHz): 2.750, 0.638, 0.577

C/C=C/C(=O)OCN, C5H9NO2:

17
C5H9NO2
C -0.001 2.103 1.646
H 0.475 -2.307 -2.774
C -0.348 -1.991 -0.820
O -0.855 -0.385 1.493
H 0.447 1.607 2.502
N 0.545 3.399 1.476
C 0.062 -0.729 -0.689
H 1.545 3.367 1.349
H -1.032 -3.177 -2.455
H 0.136 3.873 0.684
O 0.256 1.280 0.471
H -1.077 2.154 1.787
H 0.624 -0.222 -1.462
H 0.462 -3.739 -1.734
H -0.905 -2.423 0.004
C -0.092 -2.843 -2.016
C -0.242 0.034 0.539

Rotational constants (GHz): 6.972, 0.833, 0.754

C/C=C\C(=O)OCN, C5H9NO2:

17
C5H9NO2
O 0.338 1.245 -1.804
H -1.964 -0.896 2.331
H -2.086 1.272 -1.164
H 2.495 -1.050 0.045
H 2.428 1.756 -0.733
C -1.709 -1.190 1.311
C -0.099 0.567 -0.900
O 0.677 -0.225 -0.145
H 2.758 1.190 0.783
H -3.266 0.038 0.407
H 2.149 -0.404 -1.582
C 2.091 -0.214 -0.515
N 2.789 0.977 -0.202
H -2.228 -2.130 1.120
C -2.199 -0.153 0.357
H -0.641 -1.353 1.245
C -1.535 0.571 -0.553

Rotational constants (GHz): 3.747, 1.293, 1.029

C/C=C/C(=O)OCc1ccc(Cl)cc1, C11H11ClO2:

25
C11H11ClO2
O 1.396 -0.617 0.098
C 0.162 -2.407 0.917
H 0.175 2.709 -3.785
C -0.199 2.292 0.040
H -2.203 -4.463 1.643
C 0.077 2.584 -2.717
H -0.840 -4.914 2.646
C 0.526 -0.984 1.061
C -1.118 -4.398 1.726
H 2.778 0.769 -0.356
H 0.607 -2.954 0.097
C 0.966 1.793 -2.001
H 1.901 1.084 1.161
H -1.083 -2.349 2.570
C 1.804 0.766 0.126
Cl -2.062 4.217 -2.916
H 1.771 1.292 -2.523
C 0.839 1.638 -0.622
H -1.902 3.597 -0.154
C -1.097 3.088 -0.661
O 0.120 -0.235 1.916
H -0.672 -4.922 0.884
C -0.949 3.225 -2.035
C -0.685 -2.974 1.778
H -0.311 2.163 1.108

Rotational constants (GHz): 1.286, 0.235, 0.221